**Electron affinities of radicals (computed, gas phase, 298.15 K, from a machine-learned potential, ±0.5 kcal/mol)**

| radical | anion | electron affinity (kcal/mol) |
| --- | --- | --- |
| CC(C)c1cc(C[NH])cc(C(=O)O)c1 | CC(C)c1cc(C[NH-])cc(C(=O)O)c1 | 28.2 |
| CC(C)c1cc(CN)cc(C([O])=O)c1 | CC(C)c1cc(CN)cc(C(=O)[O-])c1 | 84.0 |
| [CH2]C(=O)c1cncc(F)c1 | [CH2-]C(=O)c1cncc(F)c1 | 56.6 |
| CN(C)[CH]C(=O)NO | CN(C)[CH-]C(=O)NO | 39.7 |
| CN(C)CC(=O)[N]O | CN(C)CC(=O)[N-]O | 58.8 |
| CN(C)CC(=O)N[O] | CN(C)CC(=O)N[O-] | 41.2 |